# Reaction enthalpies from bond strengths (calculated, gas phase, 298.15 K, bond dissociation enthalpies in kcal/mol, machine-learned potential, ±0.5 kcal/mol)

C#CC(Cl)CCC=O + Cl (hydrogen chloride) -> C#CCl (chloroacetylene) + O=CCCCCl; broken C-C in C#CC(Cl)CCC=O 119.8, Cl-H in Cl (hydrogen chloride) 103.0; formed C-Cl in C#CCl (chloroacetylene) 109.6, C-H in O=CCCCCl 98.0; ΔH 222.8 - 207.6 = 15.2 kcal/mol

C#CC(C)(C)CCO + [H][H] (hydrogen) -> C#CC(C)CCO + C (methane); broken C-C in C#CC(C)(C)CCO 75.4, H-H in [H][H] (hydrogen) 104.1; formed C-H in C#CC(C)CCO 85.9, C-H in C (methane) 104.7; ΔH 179.5 - 190.6 = -11.1 kcal/mol

C=C(C)CC(=O)C=[N+]=[N-] + CCl (chloromethane) -> C (methane) + C=C(C)C(Cl)C(=O)C=[N+]=[N-]; broken H-C in C=C(C)CC(=O)C=[N+]=[N-] 84.0, C-Cl in CCl (chloromethane) 83.6; formed H-C in C (methane) 104.7, C-Cl in C=C(C)C(Cl)C(=O)C=[N+]=[N-] 64.4; ΔH 167.6 - 169.1 = -1.5 kcal/mol

NCCNC(=O)C(N)O + C (methane) -> CC(N)C(=O)NCCN + O (water); broken C-O in NCCNC(=O)C(N)O 86.2, C-H in C (methane) 104.7; formed C-C in CC(N)C(=O)NCCN 73.8, O-H in O (water) 118.6; ΔH 190.9 - 192.4 = -1.5 kcal/mol